Electron affinities of radicals, computed (isolated molecules, 298.15 K, from a machine-learned potential, ±0.4 kcal/mol)

{"radical": "O=C(O)[N]F", "anion": "O=C(O)[N-]F", "electron_affinity_kcal_per_mol": 73.0}
{"radical": "[O]C(=O)NF", "anion": "O=C([O-])NF", "electron_affinity_kcal_per_mol": 95.1}